# Calculated conformers (isolated molecules, atoms numbered as in the SMILES, hydrogens last, ±0.004 eV)

## CN[C@@H]1N[C@](Cl)(C(=O)O)[C@@H](NOC(N)=O)[C@@H](N)[C@@H]1P(C)C

conformer	shape	energy above the lowest (eV)
1	C1-N2-C3-N4 -78°; N4-C5-C7-O8 46°; C5-C7-O9-H28 -178°; C5-C10-N11-O12 -97°; C10-N11-O12-C13 139°; N2 on C3 axial; Cl6 on C5 equatorial; C7 on C5 axial; N11 on C10 axial; N17 on C16 equatorial; P19 on C18 equatorial; hydrogen bond N11-H···O15 2.05 Å	0.000
2	C1-N2-C3-N4 -70°; N4-C5-C7-O8 -143°; C5-C7-O9-H28 178°; C5-C10-N11-O12 177°; C10-N11-O12-C13 78°; N2 on C3 equatorial; Cl6 on C5 axial; C7 on C5 equatorial; N11 on C10 equatorial; N17 on C16 axial; P19 on C18 axial; hydrogen bond N11-H···O8 2.14 Å	0.042
3	C1-N2-C3-N4 -75°; N4-C5-C7-O8 47°; C5-C7-O9-H28 -178°; C5-C10-N11-O12 -131°; C10-N11-O12-C13 -133°; N2 on C3 axial; Cl6 on C5 equatorial; C7 on C5 axial; N11 on C10 axial; N17 on C16 equatorial; P19 on C18 equatorial	0.144
4	C1-N2-C3-N4 -70°; N4-C5-C7-O8 56°; C5-C7-O9-H28 177°; C5-C10-N11-O12 -162°; C10-N11-O12-C13 -147°; N2 on C3 equatorial; Cl6 on C5 axial; C7 on C5 equatorial; N11 on C10 equatorial; N17 on C16 axial; P19 on C18 axial	0.159
5	C1-N2-C3-N4 -166°; N4-C5-C7-O8 -134°; C5-C7-O9-H28 -180°; C5-C10-N11-O12 -138°; C10-N11-O12-C13 -120°; hydrogen bond N17-H···O15 2.13 Å	0.220

## CC(=O)c1cccc(O)c1N

conformer	shape	energy above the lowest (eV)
1	C1-C2-C4-C5 -1°; C7-C8-O9-H18 -1°; C8-C10-N11-H19 -3°; hydrogen bond N11-H···O3 1.91 Å	0.000
2	C1-C2-C4-C5 2°; C7-C8-O9-H18 152°; C8-C10-N11-H19 -47°; hydrogen bond N11-H···O3 1.89 Å	0.051
3	C1-C2-C4-C5 -157°; C7-C8-O9-H18 -2°; C8-C10-N11-H19 -148°	0.291
4	C1-C2-C4-C5 147°; C7-C8-O9-H18 171°; C8-C10-N11-H19 142°	0.366

## Cc1nccc2c1C[C@@H](NOP(C)C)CCS2

conformer	shape	energy above the lowest (eV)
1	C8-C9-N10-O11 179°; C9-N10-O11-P12 125°; N10-O11-P12-C13 -50°	0.000
2	C8-C9-N10-O11 -56°; C9-N10-O11-P12 -131°; N10-O11-P12-C13 179°	0.010
3	C8-C9-N10-O11 53°; C9-N10-O11-P12 143°; N10-O11-P12-C13 -50°	0.037
4	C8-C9-N10-O11 179°; C9-N10-O11-P12 110°; N10-O11-P12-C13 84°	0.040
5	C8-C9-N10-O11 53°; C9-N10-O11-P12 151°; N10-O11-P12-C13 -83°	0.075